## Computed conformers (isolated molecules, atoms numbered as in the SMILES, hydrogens last, machine-learned potential, ±0.004 eV)

### CC[C@@H]1CC[C@@H]1C1CCC1

conformer	shape	relative energy (eV)
1	C1-C2-C3-C4 -67°; C5-C6-C7-C8 76°	0.000
2	C1-C2-C3-C4 -177°; C5-C6-C7-C8 176°	0.004
3	C1-C2-C3-C4 -76°; C5-C6-C7-C8 178°	0.032
4	C1-C2-C3-C4 -179°; C5-C6-C7-C8 167°	0.048
5	C1-C2-C3-C4 -178°; C5-C6-C7-C8 -43°	0.067

### CC[C@@H]1CC[C@H]1C1CCC1

conformer	shape	relative energy (eV)
1	C1-C2-C3-C4 -68°; C5-C6-C7-C8 -180°	0.000
2	C1-C2-C3-C4 175°; C5-C6-C7-C8 -65°	0.013
3	C1-C2-C3-C4 -69°; C5-C6-C7-C8 51°	0.017
4	C1-C2-C3-C4 -68°; C5-C6-C7-C8 161°	0.020
5	C1-C2-C3-C4 -66°; C5-C6-C7-C8 -75°	0.029